Calculated positions (Å), relaxed molecules. Atoms in the order of the SMILES, hydrogens last

**COC[C@H](F)[C@H]1CO1**

Bonds of each atom but hydrogen, with their lengths:
C1: O2 1.409, H9 1.086, H10 1.095, H11 1.094
O2: C1 1.409, C3 1.405
C3: O2 1.405, C4 1.506, H12 1.097, H13 1.097
C4: C3 1.506, F5 1.388, C6 1.500, H14 1.092
F5: C4 1.388
C6: C4 1.500, C7 1.458, O8 1.428, H15 1.082
C7: C6 1.458, O8 1.432, H16 1.081, H17 1.083
O8: C6 1.428, C7 1.432

Angles: C1–O2–C3 111°, O2–C3–C4 109°, C3–C4–F5 109°, C3–C4–C6 113°, F5–C4–C6 108°, C4–C6–C7 120°, C4–C6–O8 114°, C7–C6–O8 60°, C6–C7–O8 59°, C6–O8–C7 61°

atom x y z
C1 -2.464 -1.222 -0.525
O2 -1.164 -0.702 -0.682
C3 -0.956 0.419 0.139
C4 0.421 0.973 -0.117
F5 0.474 1.508 -1.397
C6 1.498 -0.064 0.005
C7 2.804 0.304 0.538
O8 1.842 -0.372 1.356
H9 -2.551 -2.079 -1.186
H10 -2.639 -1.542 0.507
H11 -3.220 -0.479 -0.795
H12 -1.700 1.198 -0.071
H13 -1.028 0.146 1.199
H14 0.617 1.779 0.593
H15 1.406 -0.918 -0.653
H16 3.671 -0.286 0.275
H17 2.989 1.335 0.812

**CC(=O)[C@H]1O[C@@H]1C(F)F**

Bonds of each atom but hydrogen, with their lengths:
C1: C2 1.502, H10 1.085, H11 1.090, H12 1.089
C2: C1 1.502, O3 1.208, C4 1.502
O3: C2 1.208
C4: C2 1.502, O5 1.431, C6 1.467, H13 1.083
O5: C4 1.431, C6 1.416
C6: C4 1.467, O5 1.416, C7 1.497, H14 1.084
C7: C6 1.497, F8 1.354, F9 1.355, H15 1.089
F8: C7 1.354
F9: C7 1.355

Double bond: C2=O3

Angles: C1–C2–O3 124°, C1–C2–C4 118°, O3–C2–C4 119°, C2–C4–O5 117°, C2–C4–C6 120°, O5–C4–C6 58°, C4–O5–C6 62°, C4–C6–O5 60°, C4–C6–C7 119°, O5–C6–C7 115°, C6–C7–F8 110°, C6–C7–F9 109°, F8–C7–F9 107°

atom x y z
C1 1.566 -0.930 -1.427
C2 1.019 0.447 -1.183
O3 1.581 1.462 -1.521
C4 -0.309 0.556 -0.490
O5 -1.101 -0.632 -0.393
C6 -0.525 -0.119 0.794
C7 -1.502 0.470 1.764
F8 -2.035 -0.513 2.527
F9 -0.850 1.319 2.595
H10 2.570 -0.847 -1.829
H11 0.918 -1.450 -2.132
H12 1.571 -1.522 -0.513
H13 -0.853 1.469 -0.699
H14 0.262 -0.715 1.241
H15 -2.311 1.003 1.267

**C=CCCN(C)/C=C/c1ccccc1**

Bonds of each atom but hydrogen, with their lengths:
C1: C2 1.332, H15 1.080, H16 1.083
C2: C1 1.332, C3 1.496, H17 1.085
C3: C2 1.496, C4 1.534, H18 1.093, H19 1.091
C4: C3 1.534, N5 1.450, H20 1.090, H21 1.091
N5: C4 1.450, C6 1.444, C7 1.379
C6: N5 1.444, H22 1.089, H23 1.096, H24 1.089
C7: N5 1.379, C8 1.348, H25 1.083
C8: C7 1.348, C9 1.464, H26 1.083
C9: C8 1.464, C10 1.401, C14 1.400
C10: C9 1.401, C11 1.387, H27 1.083
C11: C10 1.387, C12 1.393, H28 1.082
C12: C11 1.393, C13 1.390, H29 1.080
C13: C12 1.390, C14 1.390, H30 1.081
C14: C9 1.400, C13 1.390, H31 1.082

Double bonds: C1=C2, C7=C8
Aromatic bonds: C9:C10, C9:C14, C10:C11, C11:C12, C12:C13, C13:C14

Angles: C1–C2–C3 124°, C2–C3–C4 111°, C3–C4–N5 114°, C4–N5–C6 116°, C4–N5–C7 116°, C6–N5–C7 117°, N5–C7–C8 127°, C7–C8–C9 124°, C8–C9–C10 123°, C8–C9–C14 119°, C10–C9–C14 118°, C9–C10–C11 121°, C10–C11–C12 120°, C11–C12–C13 119°, C12–C13–C14 120°, C9–C14–C13 121°

atom x y z
C1 -2.557 -0.482 -4.612
C2 -2.423 -0.042 -3.362
C3 -1.209 -0.259 -2.516
C4 -0.529 1.071 -2.169
N5 0.635 0.938 -1.314
C6 1.788 0.303 -1.908
C7 0.390 0.686 0.019
C8 1.180 0.001 0.869
C9 0.905 -0.149 2.299
C10 0.044 0.701 3.006
C11 -0.213 0.498 4.354
C12 0.399 -0.548 5.040
C13 1.275 -1.385 4.359
C14 1.523 -1.187 3.006
H15 -3.447 -0.283 -5.190
H16 -1.776 -1.064 -5.086
H17 -3.226 0.538 -2.919
H18 -1.480 -0.757 -1.582
H19 -0.507 -0.908 -3.042
H20 -0.225 1.575 -3.087
H21 -1.243 1.723 -1.664
H22 2.687 0.598 -1.368
H23 1.725 -0.791 -1.894
H24 1.880 0.635 -2.941
H25 -0.534 1.126 0.374
H26 2.065 -0.501 0.498
H27 -0.413 1.544 2.503
H28 -0.881 1.169 4.877
H29 0.203 -0.700 6.091
H30 1.763 -2.197 4.880
H31 2.200 -1.848 2.482

**C=C/C(CCN)=N/C**

Bonds of each atom but hydrogen, with their lengths:
C1: C2 1.337, H9 1.082, H10 1.080
C2: C1 1.337, C3 1.470, H11 1.083
C3: C2 1.470, C4 1.507, N7 1.283
C4: C3 1.507, C5 1.527, H12 1.089, H13 1.090
C5: C4 1.527, N6 1.459, H14 1.090, H15 1.096
N6: C5 1.459, H16 1.011, H17 1.012
N7: C3 1.283, C8 1.454
C8: N7 1.454, H18 1.093, H19 1.092, H20 1.087

Double bonds: C1=C2, C3=N7

Angles: C1–C2–C3 126°, C2–C3–C4 119°, C2–C3–N7 116°, C4–C3–N7 125°, C3–C4–C5 112°, C4–C5–N6 110°, C3–N7–C8 119°

atom x y z
C1 0.423 0.882 2.590
C2 -0.152 1.489 1.547
C3 -0.085 1.035 0.150
C4 0.662 -0.235 -0.168
C5 -0.216 -1.467 0.036
N6 0.565 -2.674 -0.214
N7 -0.714 1.760 -0.701
C8 -0.703 1.364 -2.100
H9 1.010 -0.020 2.482
H10 0.318 1.283 3.587
H11 -0.735 2.391 1.687
H12 1.543 -0.329 0.466
H13 1.015 -0.211 -1.199
H14 -0.560 -1.493 1.070
H15 -1.109 -1.378 -0.594
H16 0.009 -3.498 -0.028
H17 0.834 -2.720 -1.188
H18 -0.980 0.317 -2.245
H19 0.285 1.517 -2.539
H20 -1.411 1.984 -2.643